Conformers, calculated (isolated molecules, atoms numbered as in the SMILES, hydrogens last, ±0.4 kJ/mol):

**CCc1c(N(C)C)ccc2c1[C@H](OC(F)(F)F)CCC2**

| conformer | shape | relative energy (kJ/mol) |
| --- | --- | --- |
| 1 | C1-C2-C3-C4 -79°; C3-C4-N5-C6 -86°; C11-C12-O13-C14 153°; C12-O13-C14-F15 67° | 0.00 |
| 2 | C1-C2-C3-C4 92°; C3-C4-N5-C6 83°; C11-C12-O13-C14 83°; C12-O13-C14-F15 57° | 6.67 |
| 3 | C1-C2-C3-C4 -90°; C3-C4-N5-C6 -84°; C11-C12-O13-C14 151°; C12-O13-C14-F15 62° | 11.42 |
| 4 | C1-C2-C3-C4 -75°; C3-C4-N5-C6 -90°; C11-C12-O13-C14 73°; C12-O13-C14-F15 51° | 13.55 |

**CO/N=C/n1nc(Sc2ccccc2)nc1OCCCN**

| conformer | shape | relative energy (kJ/mol) |
| --- | --- | --- |
| 1 | C1-O2-N3-C4 178°; N3-C4-N5-N6 170°; N6-C7-S8-C9 141°; C7-S8-C9-C10 -47°; N15-C16-O17-C18 -2° | 0.00 |
| 2 | C1-O2-N3-C4 -180°; N3-C4-N5-N6 177°; N6-C7-S8-C9 -142°; C7-S8-C9-C10 53°; N15-C16-O17-C18 -6° | 0.62 |
| 3 | C1-O2-N3-C4 179°; N3-C4-N5-N6 -2°; N6-C7-S8-C9 -161°; C7-S8-C9-C10 -101°; N15-C16-O17-C18 -3° | 4.95 |
| 4 | C1-O2-N3-C4 -180°; N3-C4-N5-N6 177°; N6-C7-S8-C9 -1°; C7-S8-C9-C10 -79°; N15-C16-O17-C18 -3° | 5.26 |
| 5 | C1-O2-N3-C4 -180°; N3-C4-N5-N6 3°; N6-C7-S8-C9 146°; C7-S8-C9-C10 -53°; N15-C16-O17-C18 -4° | 5.95 |

**OC/C=N/CS**

| conformer | shape | relative energy (kJ/mol) |
| --- | --- | --- |
| 1 | H7-O1-C2-C3 3°; O1-C2-C3-N4 -1°; C3-N4-C5-S6 112°; N4-C5-S6-H13 63°; hydrogen bond O1-H···N4 2.05 Å | 0.00 |
| 2 | H7-O1-C2-C3 1°; O1-C2-C3-N4 0°; C3-N4-C5-S6 112°; N4-C5-S6-H13 173°; hydrogen bond O1-H···N4 2.05 Å | 7.08 |
| 3 | H7-O1-C2-C3 68°; O1-C2-C3-N4 -126°; C3-N4-C5-S6 110°; N4-C5-S6-H13 60° | 12.50 |
| 4 | H7-O1-C2-C3 70°; O1-C2-C3-N4 -121°; C3-N4-C5-S6 -114°; N4-C5-S6-H13 71° | 13.31 |

13
OC/C=N/CS conformer 1, 0.00 kJ/mol
O 1.639 -0.095 1.829
C 1.280 1.056 1.119
C 0.167 0.804 0.153
N -0.320 -0.361 0.050
C -1.381 -0.566 -0.911
S -0.843 -1.601 -2.295
H 1.086 -0.804 1.476
H 2.137 1.444 0.558
H 0.970 1.845 1.812
H -0.186 1.648 -0.447
H -1.723 0.367 -1.369
H -2.220 -1.043 -0.412
H -0.605 -2.695 -1.564

13
OC/C=N/CS conformer 2, 7.08 kJ/mol
O 1.760 -1.482 1.182
C 0.505 -1.113 1.680
C -0.296 -0.335 0.686
N 0.197 -0.089 -0.456
C -0.611 0.672 -1.381
S 0.222 2.278 -1.600
H 1.809 -1.111 0.291
H 0.616 -0.504 2.584
H -0.067 -2.003 1.965
H -1.294 -0.002 0.983
H -1.629 0.827 -1.017
H -0.630 0.154 -2.336
H -0.581 2.706 -2.581

13
OC/C=N/CS conformer 3, 12.50 kJ/mol
O -2.730 0.101 -0.881
C -1.600 0.872 -0.502
C -0.362 0.032 -0.463
N 0.366 -0.015 0.575
C 1.547 -0.850 0.505
S 3.059 0.146 0.477
H -2.919 -0.514 -0.169
H -1.733 1.357 0.466
H -1.497 1.641 -1.267
H -0.135 -0.545 -1.366
H 1.566 -1.503 1.373
H 1.589 -1.459 -0.404
H 2.848 0.738 1.658

13
OC/C=N/CS conformer 4, 13.31 kJ/mol
O 0.464 0.907 -2.441
C -0.507 1.144 -1.432
C -0.036 0.617 -0.113
N -0.701 -0.265 0.515
C -0.127 -0.728 1.762
S 0.362 -2.466 1.660
H 0.490 -0.037 -2.606
H -1.471 0.694 -1.674
H -0.625 2.226 -1.383
H 0.922 1.003 0.255
H -0.894 -0.702 2.533
H 0.726 -0.126 2.086
H 1.398 -2.268 0.838